Bond lengths and angles, computed (isolated molecules, atoms numbered as in the SMILES, hydrogens last)

c1c(CNCc2nnsn2)n[nH]c1/N=N/[C@H]1CCCCCCN1

bond: length (Å)
C1:C2: 1.409
C2-C3: 1.500
C3-N4: 1.463
N4-C5: 1.450
C5-C6: 1.507
C6:N7: 1.373
N7:N8: 1.292
N8:S9: 1.657
S9:N10: 1.619
C2:N11: 1.335
N11:N12: 1.338
N12:C13: 1.351
C13-N14: 1.399
N14=N15: 1.247
N15-C16: 1.475
C16-C17: 1.529
C17-C18: 1.530
C18-C19: 1.537
C19-C20: 1.535
C20-C21: 1.526
C21-C22: 1.521
C22-N23: 1.459
C13:C1: 1.379
N23-C16: 1.443
N10:C6: 1.318
C1-H24: 1.075
C3-H25: 1.090
C3-H26: 1.089
N4-H27: 1.012
C5-H28: 1.089
C5-H29: 1.091
N12-H30: 1.004
C16-H31: 1.097
C17-H32: 1.092
C17-H33: 1.093
C18-H34: 1.091
C18-H35: 1.094
C19-H36: 1.088
C19-H37: 1.092
C20-H38: 1.093
C20-H39: 1.093
C21-H40: 1.092
C21-H41: 1.092
C22-H42: 1.091
C22-H43: 1.100
N23-H44: 1.012

angle: value (degrees)
C2-C1-C13: 104.4
C1-C2-C3: 129.7
C1-C2-N11: 111.1
C3-C2-N11: 119.0
C2-C3-N4: 114.9
C3-N4-C5: 115.5
N4-C5-C6: 116.4
C5-C6-N7: 120.1
C5-C6-N10: 123.2
N7-C6-N10: 116.7
C6-N7-N8: 111.7
N7-N8-S9: 108.9
N8-S9-N10: 96.5
S9-N10-C6: 106.1

CC(C)(COC(=O)[C@H]1CCCSC1)c1nncc2[nH]ccc12

bond: length (Å)
C1-C2: 1.526
C2-C3: 1.532
C2-C4: 1.530
C4-O5: 1.435
O5-C6: 1.346
C6=O7: 1.205
C6-C8: 1.512
C8-C9: 1.524
C9-C10: 1.524
C10-C11: 1.521
C11-S12: 1.806
S12-C13: 1.802
C2-C14: 1.521
C14:N15: 1.324
N15:N16: 1.351
N16:C17: 1.319
C17:C18: 1.395
C18:N19: 1.366
N19:C20: 1.375
C20:C21: 1.367
C21:C22: 1.434
C13-C8: 1.534
C22:C14: 1.416
C22:C18: 1.400
C1-H23: 1.088
C1-H24: 1.092
C1-H25: 1.087
C3-H26: 1.089
C3-H27: 1.091
C3-H28: 1.089
C4-H29: 1.090
C4-H30: 1.085
C8-H31: 1.092
C9-H32: 1.093
C9-H33: 1.090
C10-H34: 1.092
C10-H35: 1.092
C11-H36: 1.089
C11-H37: 1.092
C13-H38: 1.090
C13-H39: 1.094
C17-H40: 1.082
N19-H41: 1.002
C20-H42: 1.076
C21-H43: 1.074

angle: value (degrees)
C1-C2-C3: 109.4
C1-C2-C4: 109.1
C1-C2-C14: 111.4
C3-C2-C4: 107.9
C3-C2-C14: 109.6
C4-C2-C14: 109.3
C2-C4-O5: 108.6
C4-O5-C6: 116.9
O5-C6-O7: 124.2
O5-C6-C8: 110.5
O7-C6-C8: 125.3
C6-C8-C9: 110.7
C6-C8-C13: 107.0
C9-C8-C13: 112.1

N#CCC(=O)c1cccc(C(N)=O)c1

bond: length (Å)
N1#C2: 1.156
C2-C3: 1.460
C3-C4: 1.536
C4=O5: 1.210
C4-C6: 1.486
C6:C7: 1.397
C7:C8: 1.387
C8:C9: 1.391
C9:C10: 1.392
C10-C11: 1.497
C11-N12: 1.364
C11=O13: 1.216
C10:C14: 1.391
C14:C6: 1.394
C3-H15: 1.091
C3-H16: 1.087
C7-H17: 1.080
C8-H18: 1.080
C9-H19: 1.080
N12-H20: 1.005
N12-H21: 1.004
C14-H22: 1.079

angle: value (degrees)
N1-C2-C3: 178.1
C2-C3-C4: 113.8
C3-C4-O5: 118.5
C3-C4-C6: 119.2
O5-C4-C6: 122.3
C4-C6-C7: 118.3
C4-C6-C14: 122.1
C7-C6-C14: 119.6
C6-C7-C8: 120.0
C7-C8-C9: 120.2
C8-C9-C10: 120.2
C9-C10-C11: 118.3
C9-C10-C14: 119.7
C11-C10-C14: 122.1